**Computed proton affinities (gas phase, 298.15 K, ±2 kJ/mol)**

COCC(N)CC=O

ion formed,atom,proton affinity (kJ/mol)
COCC([NH3+])CC=O,N,954

C#CC=CNC(C)C=C

ion formed,atom,proton affinity (kJ/mol)
C#CC=C[NH2+]C(C)C=C,N,908

C#Cc1coc(CC)n1

ion formed,atom,proton affinity (kJ/mol)
C#Cc1coc(CC)[nH+]1,N,908

COC(=O)CCCS

ion formed,atom,proton affinity (kJ/mol)
COC(=[OH+])CCCS,O,868
C[OH+]C(=O)CCCS,O,800

C=CCNS(=O)(=O)CF

ion formed,atom,proton affinity (kJ/mol)
C=CCNS(=O)(=[OH+])CF,O,791

CC1COC(C(C)C)C1

ion formed,atom,proton affinity (kJ/mol)
CC1C[OH+]C(C(C)C)C1,O,855

C=CCC=NCCN

ion formed,atom,proton affinity (kJ/mol)
C=CCC=[NH+]CCN,N,970
C=CCC=NCC[NH3+],N,953

NC(=O)CSC[N+](=O)[O-]

ion formed,atom,proton affinity (kJ/mol)
NC(=[OH+])CSC[N+](=O)[O-],O,879
NC(=O)C[SH+]C[N+](=O)[O-],S,784

NCCC=CC[N+](=O)[O-]

ion formed,atom,proton affinity (kJ/mol)
[NH3+]CCC=CC[N+](=O)[O-],N,945

OCc1cnc(O)cn1

ion formed,atom,proton affinity (kJ/mol)
OCc1cnc(O)c[nH+]1,N,913
OCc1c[nH+]c(O)cn1,N,884
OCc1cnc([OH2+])cn1,O,715

C=CC=CC(=O)CF

ion formed,atom,proton affinity (kJ/mol)
C=CC=CC(=[OH+])CF,O,855

O=Cc1nccc(S)n1

ion formed,atom,proton affinity (kJ/mol)
O=Cc1nc(S)cc[nH+]1,N,906
O=Cc1nccc(S)[nH+]1,N,887
[OH+]=Cc1nccc(S)n1,O,825
O=Cc1nccc([SH2+])n1,S,727